Calculated conformers (gas phase, atoms numbered as in the SMILES, hydrogens last, ±0.4 kJ/mol):

C=C[C@@H](c1ccn[nH]1)[C@H](O)P(C)C

conformer: shape | ΔE (kJ/mol)
1: C1-C2-C3-C4 119°; C2-C3-C4-C5 43°; C2-C3-C9-O10 -58°; C3-C9-O10-H22 -62°; C3-C9-P11-C12 -165° | 0.00
2: C1-C2-C3-C4 114°; C2-C3-C4-C5 -8°; C2-C3-C9-O10 -73°; C3-C9-O10-H22 -51°; C3-C9-P11-C12 -73° | 2.32
3: C1-C2-C3-C4 109°; C2-C3-C4-C5 -12°; C2-C3-C9-O10 170°; C3-C9-O10-H22 177°; C3-C9-P11-C12 166°; hydrogen bond N8-H···O10 2.15 Å | 2.63
4: C1-C2-C3-C4 -8°; C2-C3-C4-C5 88°; C2-C3-C9-O10 -180°; C3-C9-O10-H22 55°; C3-C9-P11-C12 75° | 4.72
5: C1-C2-C3-C4 119°; C2-C3-C4-C5 -95°; C2-C3-C9-O10 -66°; C3-C9-O10-H22 -177°; C3-C9-P11-C12 43°; hydrogen bond N8-H···O10 2.13 Å | 5.49

C=C[C@@](c1cnsn1)([C@@H](N)[N+](=O)[O-])[C@@](Br)(NC(C)=O)[N+](=O)[O-]

1: C1-C2-C3-C4 -144°; C2-C3-C4-C5 6°; C2-C3-C9-N10 -173°; C3-C9-N10-H28 -172°; C3-C9-N11-O12 129°; hydrogen bond N10-H···N8 2.28 Å; hydrogen bond N16-H···N10 1.96 Å | 0.00
2: C1-C2-C3-C4 -145°; C2-C3-C4-C5 9°; C2-C3-C9-N10 -177°; C3-C9-N10-H28 -83°; C3-C9-N11-O12 123°; hydrogen bond N10-H···N8 2.28 Å; hydrogen bond N16-H···N8 1.98 Å | 11.82
3: C1-C2-C3-C4 -23°; C2-C3-C4-C5 143°; C2-C3-C9-N10 -64°; C3-C9-N10-H28 -173°; C3-C9-N11-O12 -62°; hydrogen bond N16-H···N8 2.06 Å | 18.74
4: C1-C2-C3-C4 -31°; C2-C3-C4-C5 145°; C2-C3-C9-N10 -54°; C3-C9-N10-H28 -172°; C3-C9-N11-O12 -59°; hydrogen bond N16-H···O12 2.07 Å | 21.03
5: C1-C2-C3-C4 -145°; C2-C3-C4-C5 28°; C2-C3-C9-N10 -161°; C3-C9-N10-H28 71°; C3-C9-N11-O12 -62°; hydrogen bond N16-H···N8 2.13 Å | 28.52

C=C[C@@](c1cnsn1)([C@@H](N)[N+](=O)[O-])[C@](Br)(NC(C)=O)[N+](=O)[O-]

1: C1-C2-C3-C4 -9°; C2-C3-C4-C5 67°; C2-C3-C9-N10 -151°; C3-C9-N10-H28 -157°; C3-C9-N11-O12 90°; hydrogen bond N16-H···O21 1.99 Å | 0.00
2: C1-C2-C3-C4 -34°; C2-C3-C4-C5 -39°; C2-C3-C9-N10 -179°; C3-C9-N10-H28 -171°; C3-C9-N11-O12 110°; hydrogen bond N10-H···N8 2.08 Å; hydrogen bond N16-H···O22 1.88 Å | 4.03
3: C1-C2-C3-C4 -34°; C2-C3-C4-C5 160°; C2-C3-C9-N10 -57°; C3-C9-N10-H28 65°; C3-C9-N11-O12 -50°; hydrogen bond N16-H···O12 2.01 Å | 6.14
4: C1-C2-C3-C4 -165°; C2-C3-C4-C5 142°; C2-C3-C9-N10 -175°; C3-C9-N10-H28 -62°; C3-C9-N11-O12 162°; hydrogen bond N16-H···N8 2.10 Å | 6.31
5: C1-C2-C3-C4 117°; C2-C3-C4-C5 -21°; C2-C3-C9-N10 -51°; C3-C9-N10-H28 -158°; C3-C9-N11-O12 133°; hydrogen bond N16-H···O13 2.16 Å | 16.33

C=C[C@@](c1cnsn1)([C@H](N)[N+](=O)[O-])[C@](Br)(NC(C)=O)[N+](=O)[O-]

1: C1-C2-C3-C4 144°; C2-C3-C4-C5 -33°; C2-C3-C9-N10 48°; C3-C9-N10-H28 -64°; C3-C9-N11-O12 31°; hydrogen bond N16-H···N10 1.93 Å | 0.00
2: C1-C2-C3-C4 -41°; C2-C3-C4-C5 -31°; C2-C3-C9-N10 -74°; C3-C9-N10-H28 162°; C3-C9-N11-O12 100°; hydrogen bond N16-H···O13 2.18 Å | 26.10
3: C1-C2-C3-C4 45°; C2-C3-C4-C5 13°; C2-C3-C9-N10 46°; C3-C9-N10-H28 69°; C3-C9-N11-O12 -109°; hydrogen bond N16-H···N8 1.92 Å | 26.53
4: C1-C2-C3-C4 -101°; C2-C3-C4-C5 179°; C2-C3-C9-N10 180°; C3-C9-N10-H28 -77°; C3-C9-N11-O12 -149°; hydrogen bond N10-H···O21 2.01 Å; hydrogen bond N16-H···O13 1.87 Å | 31.55

C=C[C@@H](c1nccc2ccc3ncccc3c12)[C@@H]1C[C@@H]2CSC[C@H]21

1: C1-C2-C3-C4 138°; C2-C3-C4-N5 74°; C2-C3-C18-C19 172° | 0.00
2: C1-C2-C3-C4 -1°; C2-C3-C4-N5 85°; C2-C3-C18-C19 169° | 1.97
3: C1-C2-C3-C4 124°; C2-C3-C4-N5 41°; C2-C3-C18-C19 -52° | 6.67
4: C1-C2-C3-C4 129°; C2-C3-C4-N5 47°; C2-C3-C18-C19 57° | 7.69

C=C[C@@H](c1nccc2ccc3ncccc3c12)[C@@H]1C[C@H]2CSC[C@H]21

1: C1-C2-C3-C4 137°; C2-C3-C4-N5 75°; C2-C3-C18-C19 175° | 0.00
2: C1-C2-C3-C4 -1°; C2-C3-C4-N5 86°; C2-C3-C18-C19 173° | 2.94
3: C1-C2-C3-C4 137°; C2-C3-C4-N5 77°; C2-C3-C18-C19 64° | 4.19
4: C1-C2-C3-C4 0°; C2-C3-C4-N5 86°; C2-C3-C18-C19 62° | 4.36
5: C1-C2-C3-C4 138°; C2-C3-C4-N5 75°; C2-C3-C18-C19 174° | 8.54